Calculated conformers (isolated molecules, atoms numbered as in the SMILES, hydrogens last, machine-learned potential, ±0.004 eV):

NNc1cccc(NC[C@@H]2C[C@H]2F)c1:

conformer: shape | ΔE (eV)
1: H15-N1-N2-C3 84°; N1-N2-C3-C4 158°; C6-C7-N8-C9 -18°; C7-N8-C9-C10 -174°; N8-C9-C10-C11 155° | 0.000
2: H15-N1-N2-C3 33°; N1-N2-C3-C4 -156°; C6-C7-N8-C9 -163°; C7-N8-C9-C10 174°; N8-C9-C10-C11 -80° | 0.005
3: H15-N1-N2-C3 33°; N1-N2-C3-C4 27°; C6-C7-N8-C9 20°; C7-N8-C9-C10 172°; N8-C9-C10-C11 -78° | 0.009
4: H15-N1-N2-C3 33°; N1-N2-C3-C4 24°; C6-C7-N8-C9 164°; C7-N8-C9-C10 -171°; N8-C9-C10-C11 -75° | 0.022
5: H15-N1-N2-C3 34°; N1-N2-C3-C4 24°; C6-C7-N8-C9 -159°; C7-N8-C9-C10 65°; N8-C9-C10-C11 158° | 0.023

NNc1cccc(NCN2C[C@@H](C(F)F)CO2)c1:

1: H19-N1-N2-C3 -85°; N1-N2-C3-C4 -156°; C6-C7-N8-C9 -18°; C7-N8-C9-N10 -66°; N8-C9-N10-C11 -180° | 0.000
2: H19-N1-N2-C3 -148°; N1-N2-C3-C4 -159°; C6-C7-N8-C9 47°; C7-N8-C9-N10 78°; N8-C9-N10-C11 -76° | 0.014
3: H19-N1-N2-C3 33°; N1-N2-C3-C4 -157°; C6-C7-N8-C9 -172°; C7-N8-C9-N10 65°; N8-C9-N10-C11 66° | 0.029
4: H19-N1-N2-C3 85°; N1-N2-C3-C4 -27°; C6-C7-N8-C9 -15°; C7-N8-C9-N10 178°; N8-C9-N10-C11 -74° | 0.041
5: H19-N1-N2-C3 91°; N1-N2-C3-C4 -160°; C6-C7-N8-C9 18°; C7-N8-C9-N10 83°; N8-C9-N10-C11 47° | 0.067

NNc1cccc(O[C@@H]2CC[C@@]3(NO)COCC[C@@H]3CCO2)c1N:

1: H25-N1-N2-C3 95°; N1-N2-C3-C4 29°; C6-C7-O8-C9 -9°; C7-O8-C9-C10 -165°; C11-C12-N13-O14 -87°; C11 on C12 equatorial; N13 on C12 axial; C20 on C19 equatorial | 0.000
2: H25-N1-N2-C3 172°; N1-N2-C3-C4 12°; C6-C7-O8-C9 79°; C7-O8-C9-C10 -170°; C11-C12-N13-O14 -75°; C11 on C12 equatorial; N13 on C12 axial; C20 on C19 equatorial | 0.064
3: H25-N1-N2-C3 79°; N1-N2-C3-C4 -128°; C6-C7-O8-C9 -64°; C7-O8-C9-C10 -56°; C11-C12-N13-O14 167°; C11 on C12 equatorial; N13 on C12 axial; C20 on C19 equatorial | 0.095
4: H25-N1-N2-C3 72°; N1-N2-C3-C4 -9°; C6-C7-O8-C9 76°; C7-O8-C9-C10 51°; C11-C12-N13-O14 -74°; C11 on C12 equatorial; N13 on C12 axial; C20 on C19 equatorial | 0.142
5: H25-N1-N2-C3 86°; N1-N2-C3-C4 8°; C6-C7-O8-C9 -148°; C7-O8-C9-C10 163°; C11-C12-N13-O14 -87°; C11 on C12 equatorial; N13 on C12 axial; C20 on C19 equatorial; hydrogen bond N24-H···O22 2.19 Å | 0.154

NNc1cccc(S(=O)(=O)c2cnccn2)c1:

1: H18-N1-N2-C3 82°; N1-N2-C3-C4 161°; C6-C7-S8-O9 25°; C7-S8-C11-C12 120° | 0.000
2: H18-N1-N2-C3 83°; N1-N2-C3-C4 -24°; C6-C7-S8-O9 20°; C7-S8-C11-C12 117° | 0.020
3: H18-N1-N2-C3 84°; N1-N2-C3-C4 -25°; C6-C7-S8-O9 25°; C7-S8-C11-C12 120° | 0.021
4: H18-N1-N2-C3 -36°; N1-N2-C3-C4 -23°; C6-C7-S8-O9 158°; C7-S8-C11-C12 -120° | 0.028
5: H18-N1-N2-C3 92°; N1-N2-C3-C4 -164°; C6-C7-S8-O9 154°; C7-S8-C11-C12 -118° | 0.052

NNc1cccc([N+](=O)[O-])c1:

1: H12-N1-N2-C3 36°; N1-N2-C3-C4 -161°; C6-C7-N8-O9 177° | 0.000
2: H12-N1-N2-C3 36°; N1-N2-C3-C4 23°; C6-C7-N8-O9 4° | 0.018
3: H12-N1-N2-C3 94°; N1-N2-C3-C4 22°; C6-C7-N8-O9 -179° | 0.029
4: H12-N1-N2-C3 94°; N1-N2-C3-C4 -163°; C6-C7-N8-O9 178° | 0.038

NNc1cccc2c1CCCN2:

1: H13-N1-N2-C3 34°; N1-N2-C3-C4 19° | 0.000
2: H13-N1-N2-C3 88°; N1-N2-C3-C4 15° | 0.078
3: H13-N1-N2-C3 26°; N1-N2-C3-C4 -114° | 0.093
4: H13-N1-N2-C3 -91°; N1-N2-C3-C4 -117° | 0.118
5: H13-N1-N2-C3 83°; N1-N2-C3-C4 -119° | 0.136